Relaxed molecules, calculated positions (Å). Atoms in no particular order

30
C11H16O3
C -0.953 -0.659 -0.633
O -1.768 0.189 1.889
C -0.265 -3.870 0.579
C -0.919 0.819 -0.255
H -0.807 3.024 -1.918
H 3.353 0.352 -1.502
C -1.802 2.627 -1.758
H -2.622 3.122 -2.257
H -0.893 -0.756 -1.720
H 4.070 0.724 0.088
H 0.179 -1.349 1.071
H 0.465 2.199 1.894
H -0.365 -3.609 1.624
H 4.060 -0.940 -0.545
C 3.508 -0.004 -0.486
H -1.906 -1.080 -0.309
C -0.622 2.280 1.847
C -1.155 1.012 1.246
H -1.024 2.416 2.846
O 1.833 0.234 1.223
C 2.184 -0.250 0.175
H -0.870 3.133 1.215
C -2.005 1.565 -0.981
H -0.400 -4.907 0.307
C 0.153 -1.494 -0.007
O 1.433 -1.082 -0.561
H -3.012 1.187 -0.835
H 0.040 1.270 -0.514
C 0.006 -2.943 -0.336
H 0.102 -3.209 -1.383

Bonds of each atom but hydrogen, with their lengths:
C1: C4 1.526, H9 1.093, H16 1.091, C25 1.521
O2: C18 1.211
C3: H13 1.082, H24 1.081, C29 1.330
C4: C1 1.526, C18 1.532, C23 1.504, H28 1.091
C7: H5 1.083, H8 1.080, C23 1.331
C15: H6 1.088, H10 1.084, H14 1.088, C21 1.500
C17: H12 1.091, C18 1.501, H19 1.085, H22 1.090
C18: O2 1.211, C4 1.532, C17 1.501
O20: C21 1.207
C21: C15 1.500, O20 1.207, O26 1.341
C23: C4 1.504, C7 1.331, H27 1.085
C25: C1 1.521, H11 1.088, O26 1.454, C29 1.493
O26: C21 1.341, C25 1.454
C29: C3 1.330, C25 1.493, H30 1.085

Double bonds: O2=C18, C3=C29, C7=C23, O20=C21

SMILES: C=C[C@H](C[C@@H](C=C)C(C)=O)OC(C)=O

Atoms in the order of the SMILES: C3, C29, C25, C1, C4, C23, C7, C18, C17, O2, O26, C21, C15, O20

---

21
C8H9NO3
H 1.625 -1.142 -5.551
H -1.082 0.195 3.172
C -0.199 2.193 2.758
H -0.771 -2.630 -0.546
C -0.589 0.801 2.420
H 0.085 -2.606 -2.853
C 0.400 -1.586 -2.682
H -0.298 3.520 4.302
O 0.367 2.933 1.974
C -0.331 0.305 1.201
H 0.164 0.962 0.497
H 0.542 0.059 -1.418
O 1.489 0.247 -3.761
C 0.198 -0.964 -1.510
H -1.012 1.981 4.653
N -0.520 2.582 4.022
C -0.451 -1.607 -0.391
C -0.685 -1.042 0.815
H -1.180 -1.643 1.568
C 1.072 -0.884 -3.789
O 1.176 -1.672 -4.881

Bonds of each atom but hydrogen, with their lengths:
C3: C5 1.485, O9 1.218, N16 1.361
C5: H2 1.084, C3 1.485, C10 1.341
C7: H6 1.081, C14 1.342, C20 1.473
O9: C3 1.218
C10: C5 1.341, H11 1.083, C18 1.445
O13: C20 1.206
C14: C7 1.342, H12 1.083, C17 1.445
N16: C3 1.361, H8 1.004, H15 1.001
C17: H4 1.083, C14 1.445, C18 1.352
C18: C10 1.445, C17 1.352, H19 1.083
C20: C7 1.473, O13 1.206, O21 1.351
O21: H1 0.965, C20 1.351

Double bonds: C3=O9, C5=C10, C7=C14, O13=C20, C17=C18

SMILES: NC(=O)/C=C/C=C\C=C\C(=O)O

Atoms in the order of the SMILES: N16, C3, O9, C5, C10, C18, C17, C14, C7, C20, O13, O21

---

14
C5H4F4O
C -0.232 -0.452 -0.881
F 0.780 0.291 -2.876
F -0.693 0.540 2.700
H -0.150 -1.480 -1.231
F -2.063 0.920 1.074
O 0.783 -2.289 1.919
C 0.324 -1.405 1.332
H 0.823 1.415 -1.211
C -0.198 -0.418 0.628
H -1.195 -0.073 -1.221
C 0.886 0.367 -1.497
H 1.861 -0.028 -1.212
F -0.152 1.884 1.099
C -0.774 0.727 1.379

Bonds of each atom but hydrogen, with their lengths:
C1: H4 1.089, C9 1.510, H10 1.089, C11 1.517
F2: C11 1.385
F3: C14 1.337
F5: C14 1.339
O6: C7 1.156
C7: O6 1.156, C9 1.320
C9: C1 1.510, C7 1.320, C14 1.486
C11: C1 1.517, F2 1.385, H8 1.088, H12 1.090
F13: C14 1.343
C14: F3 1.337, F5 1.339, C9 1.486, F13 1.343

Double bonds: O6=C7, C7=C9

SMILES: O=C=C(CCF)C(F)(F)F

Atoms in the order of the SMILES: O6, C7, C9, C1, C11, F2, C14, F3, F5, F13

---

21
C7H11ClS2
C 1.383 1.645 -1.293
H -3.781 -0.359 1.197
H -3.941 -1.145 -0.385
H 1.543 2.656 -0.940
Cl 3.945 1.224 -2.062
C 0.492 0.845 -0.702
C 0.994 -1.928 1.593
H 1.948 0.176 -2.741
H -3.117 0.425 -0.262
H -1.479 0.073 2.272
C 2.189 1.195 -2.455
S -1.759 -1.429 0.442
H 1.953 -2.220 1.994
S -0.569 1.380 0.577
C 0.451 -0.760 1.931
H 2.075 1.850 -3.314
H 0.336 -0.176 -1.035
H 0.505 -2.618 0.919
H 0.980 -0.091 2.599
C -0.850 -0.217 1.428
C -3.298 -0.524 0.236

Bonds of each atom but hydrogen, with their lengths:
C1: H4 1.083, C6 1.335, C11 1.484
Cl5: C11 1.800
C6: C1 1.335, S14 1.746, H17 1.085
C7: H13 1.080, C15 1.332, H18 1.081
C11: C1 1.484, Cl5 1.800, H8 1.085, H16 1.086
S12: C20 1.808, C21 1.797
S14: C6 1.746, C20 1.831
C15: C7 1.332, H19 1.083, C20 1.497
C20: H10 1.092, S12 1.808, S14 1.831, C15 1.497
C21: H2 1.088, H3 1.088, H9 1.087, S12 1.797

Double bonds: C1=C6, C7=C15

SMILES: C=C[C@H](SC)S/C=C/CCl

Atoms in the order of the SMILES: C7, C15, C20, S12, C21, S14, C6, C1, C11, Cl5